Calculated heats of reaction (gas phase, 298.15 K, ±0.03 eV)

| reaction | type | reaction enthalpy (eV) | Gibbs energy of reaction (eV) |
| --- | --- | --- | --- |
| C=CNCC1CCSC1 + Br (hydrogen bromide) → BrCCNCC1CCSC1 | addition of hydrogen bromide to the C=C bond | -0.507 | -0.057 |
| C=CNCC1CCSC1 + C (methane) → C=CNC + CC1CCSC1 | exchange of groups with methane | 0.175 | 0.070 |
| C=CNCC1CCSC1 + ClCl (chlorine) → C=CNCC1CSCC1Cl + Cl (hydrogen chloride) | chlorination of a saturated carbon | -1.338 | -1.311 |
| C=CNCC1CCSC1 + C=CC=C (1,3-butadiene) → C1=CCC(NCC2CCSC2)CC1 | Diels-Alder reaction with 1,3-butadiene | -1.510 | -0.868 |
| CC(C)CC(O)CCN → CC(C)CC=CCN + O (water) | loss of water | 0.501 | -0.035 |
| CC(C)CC(O)CCN → CC(C)C=CCCN + O (water) | loss of water | 0.480 | -0.050 |
| CC(C)CC(O)CCN + ClCl (chlorine) → CC(C)CC(O)(Cl)CCN + Cl (hydrogen chloride) | chlorination of a saturated carbon | -1.586 | -1.531 |
| CC(C)CC(O)CCN → CC(C)CC(=O)CCN + [H][H] (hydrogen) | loss of hydrogen from the alcohol | 0.572 | 0.167 |
| FC(F)C1CCNS1 + ClCl (chlorine) → FC(F)C1CC(Cl)NS1 + Cl (hydrogen chloride) | chlorination of a saturated carbon | -1.261 | -1.247 |
| FC(F)C1CCNS1 + C (methane) → CC1CCNS1 + FCF | exchange of groups with methane | 0.378 | 0.303 |
| FC(F)C1CCNS1 + ClCl (chlorine) → FC(F)C1SNCC1Cl + Cl (hydrogen chloride) | chlorination of a saturated carbon | -1.243 | -1.207 |
| CN=C(C[SiH3])OC + [H][H] (hydrogen) → CNC(C[SiH3])OC | hydrogenation of the C=N bond | -0.483 | -0.100 |
| CN=C(C[SiH3])OC + C (methane) → CC[SiH3] + CN=COC | exchange of groups with methane | 0.364 | 0.289 |
| CN=C(C[SiH3])OC + ClCl (chlorine) → COC(C[SiH3])=NCCl + Cl (hydrogen chloride) | chlorination of a saturated carbon | -1.319 | -1.275 |
| CN=C(C[SiH3])OC + C (methane) → CN=C(C)OC + C[SiH3] | exchange of groups with methane | 0.058 | -0.014 |
| CS(=O)(=O)C1CCC([N+](=O)[O-])C1 + 3 [H][H] (hydrogen) → CS(=O)(=O)C1CCC(N)C1 + 2 O (water) | reduction of the nitro group with hydrogen | -4.483 | -4.348 |
| CS(=O)(=O)C1CCC([N+](=O)[O-])C1 + ClCl (chlorine) → CS(=O)(=O)C1CC([N+](=O)[O-])CC1Cl + Cl (hydrogen chloride) | chlorination of a saturated carbon | -1.180 | -1.154 |
| CS(=O)(=O)C1CCC([N+](=O)[O-])C1 + ClCl (chlorine) → CS(=O)(=O)C1CC(Cl)C([N+](=O)[O-])C1 + Cl (hydrogen chloride) | chlorination of a saturated carbon | -1.163 | -1.137 |
| O=Cc1coc(F)n1 + CO (methanol) → COC(O)c1coc(F)n1 | addition of methanol to the carbonyl group | -0.442 | 0.101 |
| O=Cc1coc(F)n1 + O (water) → OC(O)c1coc(F)n1 | hydration of the carbonyl group | -0.228 | 0.255 |
| O=Cc1coc(F)n1 + C (methane) → C=O (formaldehyde) + Cc1coc(F)n1 | exchange of groups with methane | 0.352 | 0.293 |
| O=Cc1coc(F)n1 + [H][H] (hydrogen) → OCc1coc(F)n1 | hydrogenation of the C=O bond | -0.758 | -0.394 |
| N#CCC(=O)C=CCC(=O)O → CC=CC(=O)CC#N + O=C=O (carbon dioxide) | loss of carbon dioxide | -0.371 | -0.834 |
| N#CCC(=O)C=CCC(=O)O + C (methane) → CC(=O)O (acetic acid) + CC=CC(=O)CC#N | exchange of groups with methane | 0.023 | -0.093 |
| N#CCC(=O)C=CCC(=O)O + CO (methanol) → COC(=O)CC=CC(=O)CC#N + O (water) | esterification with methanol | -0.226 | -0.169 |
| N#CCC(=O)C=CCC(=O)O + [H][H] (hydrogen) → N#CCC(=O)CCCC(=O)O | hydrogenation of the C=C bond | -1.284 | -0.878 |
| CC(=O)Oc1cccc(C(=O)CC(C)C)c1 + NO (hydroxylamine) → CC(=O)Oc1cccc(C(CC(C)C)=NO)c1 + O (water) | oxime formation | -0.443 | -0.369 |
| CC(=O)Oc1cccc(C(=O)CC(C)C)c1 + ClCl (chlorine) → CC(=O)Oc1ccc(Cl)c(C(=O)CC(C)C)c1 + Cl (hydrogen chloride) | chlorination of the aromatic ring | -1.082 | -1.055 |
| CC(=O)Oc1cccc(C(=O)CC(C)C)c1 + ClCl (chlorine) → CC(=O)Oc1cccc(C(=O)C(Cl)C(C)C)c1 + Cl (hydrogen chloride) | chlorination of a saturated carbon | -1.183 | -1.145 |
| CC(=O)Oc1cccc(C(=O)CC(C)C)c1 + CN (methylamine) → CN=C(CC(C)C)c1cccc(OC(C)=O)c1 + O (water) | imine formation with methylamine | 0.019 | 0.074 |